**Calculated bonds broken and formed (gas phase, 298.15 K, bond dissociation enthalpies in kcal/mol, ±0.5 kcal/mol)**

CC(=O)c1ccc(CF)o1 + hydrogen fluoride (F) -> FCF + 2-acetylfuran (CC(=O)c1ccco1); broken C-C in CC(=O)c1ccc(CF)o1 111.3, F-H in hydrogen fluoride (F) 136.3; formed C-F in FCF 119.6, C-H in 2-acetylfuran (CC(=O)c1ccco1) 119.6; ΔH 247.6 - 239.2 = 8.4 kcal/mol

CC(=O)c1ccc(F)o1 + chlorine (ClCl) -> Fc1ccc(Cl)o1 + acetyl chloride (CC(=O)Cl); broken C-C in CC(=O)c1ccc(F)o1 108.1, Cl-Cl in chlorine (ClCl) 57.8; formed C-Cl in Fc1ccc(Cl)o1 101.3, C-Cl in acetyl chloride (CC(=O)Cl) 84.2; ΔH 165.9 - 185.5 = -19.6 kcal/mol